Acidities of CSCS(=O)(=O)O, computed (isolated molecules, 298.15 K, machine-learned potential, ±0.4 kcal/mol):

{"ion_formed": "CSCS(=O)(=O)[O-]", "atom": "O", "deprotonation_enthalpy_kcal_per_mol": 315.6}
{"ion_formed": "CS[CH-]S(=O)(=O)O", "atom": "C", "deprotonation_enthalpy_kcal_per_mol": 352.4}